## Computed tautomers (gas phase, 298.15 K, ±1.9 kJ/mol)

tautomer A	tautomer B	ΔH (A to B) (kJ/mol)	ΔG (A to B) (kJ/mol)
CCC1CC(CN)OC1=O	CCC1=C(O)OC(CN)C1	103.7	100.0